Calculated conformers (isolated molecules, atoms numbered as in the SMILES, hydrogens last, machine-learned potential, ±0.004 eV)

**O=C(O)C[C@@H]1CC[C@H]([N+](=O)[O-])CC1**

conformer	shape	energy above the lowest (eV)
1	O1-C2-O3-H14 -1°; O1-C2-C4-C5 -10°; C2-C4-C5-C6 -70°; C7-C8-N9-O10 -63°; C4 on C5 axial; N9 on C8 equatorial	0.000
2	O1-C2-O3-H14 1°; O1-C2-C4-C5 14°; C2-C4-C5-C6 -167°; C7-C8-N9-O10 119°; C4 on C5 equatorial; N9 on C8 axial	0.001
3	O1-C2-O3-H14 0°; O1-C2-C4-C5 -101°; C2-C4-C5-C6 -178°; C7-C8-N9-O10 122°; C4 on C5 axial; N9 on C8 equatorial	0.026
4	O1-C2-O3-H14 -1°; O1-C2-C4-C5 79°; C2-C4-C5-C6 60°; C7-C8-N9-O10 -172°; C4 on C5 equatorial; N9 on C8 axial	0.038

**O=C(O)C[C@@H]1CC[C@@H]([N+](=O)[O-])CC1**

conformer	shape	energy above the lowest (eV)
1	O1-C2-O3-H14 -1°; O1-C2-C4-C5 -12°; C2-C4-C5-C6 -69°; C7-C8-N9-O10 -117°; C4 on C5 equatorial; N9 on C8 equatorial	0.000
2	O1-C2-O3-H14 0°; O1-C2-C4-C5 121°; C2-C4-C5-C6 -58°; C7-C8-N9-O10 59°; C4 on C5 equatorial; N9 on C8 equatorial	0.028
3	O1-C2-O3-H14 0°; O1-C2-C4-C5 0°; C2-C4-C5-C6 63°; C7-C8-N9-O10 -118°; C4 on C5 equatorial; N9 on C8 equatorial	0.036
4	O1-C2-O3-H14 0°; O1-C2-C4-C5 -77°; C2-C4-C5-C6 66°; C7-C8-N9-O10 -120°; C4 on C5 equatorial; N9 on C8 equatorial	0.058
5	O1-C2-O3-H14 180°; O1-C2-C4-C5 -9°; C2-C4-C5-C6 -70°; C7-C8-N9-O10 62°; C4 on C5 equatorial; N9 on C8 equatorial	0.217